## Vibrations, computed (isolated molecules, harmonic)

### CC(=O)[C@@H]1CC[C@@H](C=O)C[C@H]1N, C9H15NO2

Frequencies (harmonic, cm-1): 56, 60, 87, 113, 147, 176, 196, 220, 273, 279, 308, 330, 412, 440, 443, 461, 513, 592, 616, 707, 788, 833, 850, 895, 918, 944, 952, 977, 989, 1020, 1049, 1070, 1080, 1118, 1136, 1141, 1183, 1211, 1240, 1255, 1283, 1294, 1308, 1338, 1348, 1355, 1370, 1395, 1397, 1409, 1426, 1436, 1473, 1484, 1488, 1497, 1505, 1660, 1763, 1778, 2907, 2981, 2992, 3018, 3023, 3033, 3045, 3046, 3067, 3084, 3099, 3116, 3164, 3499, 3582
Zero-point energy: 614.6 kJ/mol
Entropy at 298.15 K (vibrations below 60 cm^-1 counted as 60): 462.0 J/(mol K)
Rotational constants (GHz): 1.875, 0.533, 0.452

### CC(=O)[C@@H]1CC[C@H](C=O)C[C@H]1N, C9H15NO2

Frequencies (harmonic, cm-1): 52, 63, 101, 122, 126, 168, 189, 250, 284, 287, 305, 375, 393, 424, 438, 488, 567, 592, 614, 689, 786, 828, 859, 900, 916, 935, 954, 962, 981, 1016, 1029, 1060, 1095, 1103, 1132, 1139, 1188, 1197, 1222, 1244, 1279, 1305, 1320, 1343, 1354, 1371, 1381, 1385, 1396, 1412, 1421, 1438, 1474, 1484, 1485, 1494, 1502, 1660, 1766, 1781, 2897, 3004, 3014, 3022, 3030, 3034, 3040, 3043, 3075, 3084, 3089, 3114, 3163, 3495, 3575
Zero-point energy: 614.9 kJ/mol
Entropy at 298.15 K (vibrations below 60 cm^-1 counted as 60): 458.6 J/(mol K)
Rotational constants (GHz): 1.508, 0.647, 0.572